Distorted molecules: calculated positions (pm) and forces (nN, ±0.014); atoms in the order of the SMILES, hydrogens last

**[SiH3]Cc1cccc(-c2ccc(Cl)cc2)c1**

Energy above the relaxed shape: 84 zJ

28
positions, forces
Si -385.4 59.7 144.2 0.304 -1.905 1.871
C -336.1 -20.1 -17.4 1.113 -0.893 0.481
C -198.4 -82.1 -6.6 0.347 -0.092 0.527
C -182.9 -214.5 28.6 3.896 -0.140 -0.941
C -49.7 -273.0 35.3 -5.685 -0.122 0.900
C 57.8 -197.4 17.4 3.544 5.391 -1.340
C 47.6 -54.9 -15.3 -2.463 -3.101 0.758
C 165.6 29.3 -36.2 -1.154 -0.932 0.022
C 275.4 -23.5 -104.7 0.864 4.077 1.261
C 386.7 58.8 -124.3 1.884 -1.266 -1.468
C 390.1 191.1 -80.0 -2.259 -1.578 0.895
Cl 528.4 286.5 -104.8 0.776 0.657 -0.155
C 279.0 240.5 -10.2 -0.394 0.116 -0.196
C 164.4 160.4 10.4 3.958 0.443 -1.376
C -82.7 -4.6 -25.4 1.016 0.792 -0.272
H -290.3 164.8 184.5 0.147 -0.016 -0.133
H -517.9 117.6 136.7 -0.833 0.416 -0.146
H -388.6 -49.6 255.2 0.120 1.382 -1.390
H -334.0 54.6 -93.9 -0.203 0.820 -0.917
H -406.0 -97.9 -47.2 -0.373 0.153 0.098
H -268.5 -273.6 40.4 -1.532 -1.445 0.496
H -39.4 -375.4 64.0 -0.050 -0.768 0.033
H 158.2 -234.5 29.6 0.138 -0.532 0.014
H 275.4 -120.3 -143.1 -0.143 -2.232 -0.742
H 475.3 16.9 -178.7 -1.509 0.892 0.942
H 282.3 342.8 26.1 -0.110 -0.276 -0.025
H 83.8 201.8 64.0 -1.419 0.322 0.808
H -95.2 100.2 -52.1 0.024 -0.163 -0.001

**CC(C)(C)CO/C=C\CO**

Energy above the relaxed shape: 694 zJ

26
positions, forces
C 73.8 182.6 -81.7 -7.934 -8.669 11.872
C 119.3 43.6 -113.5 3.408 1.786 8.991
C 59.5 -13.5 -228.4 -3.632 2.035 -2.858
C 268.3 54.8 -115.6 -1.617 -2.765 -9.538
C 96.5 -44.8 11.6 -0.299 -1.460 2.747
O -39.0 -60.6 44.6 -4.439 0.954 -1.345
C -87.1 -141.2 148.7 22.129 -0.014 -9.114
C -194.2 -128.0 198.4 -19.783 -6.307 10.424
C -315.6 -52.6 153.8 2.124 0.953 1.021
O -356.3 19.2 276.4 0.869 1.067 -2.309
H 88.4 238.1 -152.1 2.669 10.235 -12.821
H -37.4 174.0 -66.1 1.089 0.552 -0.607
H 102.2 232.6 9.9 1.412 -0.773 0.479
H -46.1 -33.5 -207.9 -0.532 1.800 -0.936
H 88.3 41.2 -318.7 -1.295 0.215 0.030
H 84.3 -109.1 -245.7 3.052 -5.743 -0.789
H 300.1 117.3 -199.8 -0.585 0.112 -0.661
H 315.0 -36.9 -140.1 0.885 -1.978 0.193
H 316.0 99.9 -44.5 3.350 3.586 8.019
H 139.4 -10.4 110.3 0.910 0.167 -2.313
H 132.4 -144.7 -12.1 0.983 -0.356 0.086
H -1.7 -202.6 181.8 -1.373 -0.278 0.363
H -218.1 -222.9 275.6 0.913 4.639 -2.649
H -263.6 11.9 70.3 -3.570 -0.982 1.825
H -405.0 -120.1 129.5 2.512 1.972 -0.183
H -280.3 78.2 294.3 -1.244 -0.747 0.073

**CO[C@@H]1N[C@@H]1c1ccc(Cl)cc1**

Energy above the relaxed shape: 1634 zJ

22
positions, forces
C 26.6 112.7 -236.8 26.802 28.060 3.896
O -19.0 14.3 -243.6 -16.323 -46.765 2.813
C 95.1 -103.8 -178.2 -18.393 1.407 5.442
N 24.6 -226.0 -122.4 8.624 -0.003 -2.535
C 96.2 -125.4 -39.8 -7.585 -0.075 -2.717
C 18.3 -59.9 56.7 -1.787 7.408 8.318
C -130.6 -31.6 50.7 7.693 -1.419 -1.290
C -191.6 46.0 144.4 6.787 -1.084 2.518
C -117.4 91.3 260.5 5.009 -2.481 -2.741
Cl -191.6 166.1 384.8 -3.153 2.429 3.396
C 22.2 70.2 280.8 4.571 -3.357 -6.618
C 100.1 -1.9 167.9 -17.739 1.832 -0.615
H -40.6 172.9 -247.9 -11.699 13.091 -4.580
H 46.7 157.2 -132.5 2.502 -0.742 -0.327
H 104.2 113.6 -317.9 1.882 3.628 1.040
H 150.7 -101.5 -250.8 10.491 -0.406 -11.266
H -69.8 -211.0 -123.3 -4.436 1.333 0.190
H 189.8 -143.5 -25.4 8.763 -3.231 3.934
H -166.7 -71.5 -42.5 -1.894 0.447 0.289
H -290.9 57.9 143.6 -5.707 1.233 -0.088
H 102.1 97.7 355.2 -3.436 0.463 -0.021
H 192.0 -31.5 165.8 9.024 -1.769 0.959

**CO[C@@H](O)CC(=O)CS(C)(=O)=O**

Energy above the relaxed shape: 244 zJ

24
positions, forces
C 250.3 248.7 -95.6 0.759 -10.358 -1.450
O 147.8 152.5 -41.2 0.416 4.605 -2.347
C 24.7 184.9 -104.2 -0.331 -3.886 -3.010
O 23.3 155.8 -248.6 0.579 -1.292 2.054
C -74.6 95.4 -34.9 -4.439 4.048 -0.003
C -32.4 -41.1 -30.0 0.702 -5.863 -4.612
O -36.6 -109.9 -134.5 0.187 1.469 2.596
C 23.8 -107.8 94.4 0.916 5.176 0.293
S -103.1 -171.0 191.6 -8.387 4.326 0.887
C -161.3 -307.9 99.9 -5.518 2.478 -0.179
O -220.2 -71.4 193.3 5.951 -4.086 -0.450
O -49.0 -212.4 316.1 0.763 -0.686 0.947
H 226.6 343.6 -83.5 -2.249 6.759 1.017
H 339.0 220.7 -44.3 1.174 0.163 1.010
H 266.9 218.8 -200.3 -0.468 0.884 0.503
H -12.0 286.7 -101.1 1.072 0.722 0.504
H 17.0 56.8 -261.1 0.139 2.367 0.756
H -179.3 113.9 -80.5 2.833 -1.307 0.704
H -84.1 133.1 63.7 -0.176 0.601 1.843
H 98.1 -180.2 72.5 0.723 -1.229 -0.495
H 70.3 -24.9 155.8 -0.697 -1.630 -0.593
H -87.1 -375.7 98.9 3.898 -4.163 -0.065
H -186.1 -277.2 -3.2 0.166 -0.009 0.939
H -254.3 -347.0 151.7 1.986 0.911 -0.851

**CO/C(CC(F)F)=N/Cc1ccc(F)cc1**

Energy above the relaxed shape: 472 zJ

28
positions, forces
C -240.5 212.9 -177.4 -4.483 -0.838 -1.790
O -263.3 121.5 -70.6 5.986 0.468 1.518
C -134.9 100.5 -11.3 -9.695 -9.132 6.621
C -157.8 -8.1 108.1 -3.803 11.213 0.167
C -239.1 75.3 227.6 13.906 -6.930 -0.103
F -253.3 -20.3 323.2 -1.476 1.346 0.346
F -149.0 168.7 276.4 -1.870 -0.358 -0.080
N -28.5 138.9 -47.1 8.670 4.350 -2.953
C 98.7 105.3 26.3 -1.087 3.492 0.156
C 152.3 -24.7 -15.1 2.365 -2.588 -1.562
C 231.0 -100.0 80.6 -1.906 -2.152 -5.374
C 279.7 -225.4 42.9 1.579 0.966 -0.090
C 268.9 -267.5 -95.2 5.445 -5.397 11.351
F 323.9 -386.7 -125.4 -0.194 0.290 -0.390
C 204.9 -197.6 -177.5 -7.141 5.188 -13.189
C 143.3 -73.2 -149.1 0.964 -0.352 4.853
H -347.2 223.3 -207.9 1.475 0.731 -0.818
H -205.2 308.6 -140.5 0.771 -0.174 -0.447
H -183.3 162.8 -258.9 -0.193 1.324 1.115
H -73.0 -46.7 148.6 3.646 -1.767 1.598
H -231.2 -72.9 84.8 -3.047 -4.144 -2.189
H -319.3 116.2 191.1 -7.732 3.762 -1.927
H 83.1 106.3 136.6 -0.057 0.156 -1.168
H 174.3 189.2 3.8 -1.945 -1.891 0.391
H 247.1 -69.6 178.5 0.073 1.224 2.457
H 341.1 -277.0 119.8 -0.947 -0.082 -1.626
H 188.3 -236.8 -287.6 0.928 1.112 3.719
H 86.3 -19.1 -221.3 -0.228 0.183 -0.585

**C[C@@H](CC1CCC1)OC(=O)CC(F)F**

Energy above the relaxed shape: 98 zJ

30
positions, forces
C -7.9 -177.3 -227.4 0.337 3.313 0.079
C 16.4 -87.3 -102.0 0.583 -1.743 -3.418
C 119.9 18.5 -125.4 -1.294 1.908 -0.097
C 145.9 101.3 0.2 1.633 -1.497 -1.959
C 264.8 198.1 -4.8 -0.476 0.034 2.947
C 293.2 156.8 146.5 -0.779 1.560 -1.179
C 213.8 29.6 116.2 -0.506 -1.460 2.051
O -104.4 -24.2 -66.9 -0.107 1.392 -0.385
C -190.3 -97.2 0.9 -4.844 8.824 -1.247
O -180.0 -205.1 37.9 1.778 -8.654 2.488
C -321.0 -14.5 28.2 1.549 -0.560 0.590
C -375.7 -52.6 163.9 -1.550 1.398 0.672
F -501.3 11.2 179.1 2.396 -1.310 -0.090
F -294.7 -2.1 265.9 -1.405 -1.295 -1.912
H 83.0 -225.4 -256.9 0.965 -0.438 -0.129
H -39.7 -111.9 -312.2 0.100 -0.903 1.004
H -80.3 -251.9 -206.3 -1.157 -0.883 0.170
H 45.2 -150.6 -22.6 0.618 -1.118 1.687
H 85.4 84.2 -207.7 0.171 -0.359 0.527
H 210.9 -27.1 -159.8 0.821 -0.513 -0.056
H 57.5 148.8 34.3 -1.316 0.879 0.339
H 244.5 301.5 -20.2 -0.254 1.227 -0.488
H 342.0 165.2 -70.7 0.884 -0.534 -0.702
H 395.5 150.1 177.6 0.844 -0.347 0.194
H 241.4 225.4 216.7 0.231 -0.757 -0.811
H 281.2 -51.3 81.9 -0.632 0.530 0.192
H 147.2 -8.0 197.2 0.894 0.096 -0.912
H -299.8 92.2 27.7 -0.114 -0.025 -0.201
H -395.8 -38.9 -47.5 0.221 0.042 0.099
H -391.9 -161.5 174.6 0.406 1.190 0.550

**Nc1ccc([C@@H]2C(=O)NC(=O)[C@H]2[C@@H]2CO2)cc1**

Energy above the relaxed shape: 224 zJ

29
positions, forces
N 112.9 450.7 22.3 -0.168 -0.274 -0.753
C 61.5 321.2 14.9 1.871 0.914 7.820
C 57.5 239.7 128.5 0.382 0.283 1.379
C 12.0 109.2 119.6 -0.007 -0.090 0.033
C -30.5 55.5 -1.9 -0.449 -1.475 0.313
C -80.7 -85.8 -10.8 0.034 -0.091 0.113
C -208.7 -108.6 69.4 0.078 -0.079 0.028
O -305.6 -37.8 74.9 -0.070 0.041 -0.010
N -195.3 -230.0 135.3 0.010 0.033 -0.038
C -72.4 -290.7 119.3 -0.012 0.018 0.006
O -40.9 -398.1 163.8 0.007 -0.014 -0.002
C 14.8 -195.3 38.7 -0.015 -0.035 0.016
C 90.7 -269.8 -68.0 -0.023 0.027 -0.033
C 135.8 -204.5 -190.3 -0.027 0.020 0.008
O 21.8 -291.6 -191.0 0.002 -0.003 0.010
C -26.8 137.4 -114.3 -2.249 -7.700 1.616
C 18.3 256.0 -89.0 0.634 11.161 -15.078
H 107.2 492.5 113.6 -0.089 -0.162 -0.037
H 78.8 513.0 -48.9 -0.029 0.008 -0.137
H 90.0 279.4 223.8 -0.006 -0.128 0.187
H 8.8 48.9 209.6 -0.007 -0.011 0.004
H -108.0 -108.4 -114.3 -0.006 0.001 -0.012
H -269.9 -271.1 188.9 -0.019 -0.017 0.024
H 87.5 -153.8 109.0 0.006 0.012 0.001
H 144.9 -356.4 -31.9 0.001 -0.010 0.014
H 222.4 -242.8 -242.4 0.023 -0.005 -0.008
H 113.2 -99.6 -205.7 0.015 -0.019 0.005
H -60.9 98.6 -209.5 0.200 0.621 -0.002
H 21.2 329.9 -195.7 -0.086 -3.026 4.535